Computed enthalpies of isomers of C14H26N2O2 (isolated molecules, 298.15 K, ±0.012 eV)

| isomer | enthalpy above the lowest of these (eV) |
| --- | --- |
| CC(=O)N[C@@H]1CCCCCC[C@@H]1/C=N\OC(C)C | 0.000 |
| CC(=O)N[C@@H]1CCCCCC[C@@H]1/C=N/OC(C)C | 0.047 |
| CC(=O)N[C@@H]1CCCCCC[C@H]1/C=N\OC(C)C | 0.013 |
| CC(=O)N[C@@H]1CCCCCC[C@H]1/C=N/OC(C)C | 0.031 |